Bond dissociation enthalpies of C1=CC2CC2C=C1 (calculated, gas phase, 298.15 K, ±0.4 kcal/mol)

bond: radicals formed, bond dissociation enthalpy (kcal/mol)
C-H: [C]1=CC2CC2C=C1 + [H] (hydrogen atom), 111.8
C-H: [C]1=CC=CC2CC12 + [H] (hydrogen atom), 109.8
C-H: C1=C[C]2CC2C=C1 + [H] (hydrogen atom), 103.5
C-H: [CH]1C2C=CC=CC12 + [H] (hydrogen atom), 108.4